# Conformers (calculated, gas phase, atoms numbered as in the SMILES, hydrogens last, ±0.004 eV)

## C/N=C(/CCO)CC(C)=O

conformer,shape,ΔE (eV)
1,N2-C3-C4-C5 3°; C3-C4-C5-O6 -62°; C4-C5-O6-H18 66°; N2-C3-C7-C8 68°; C3-C7-C8-C9 56°; hydrogen bond O6-H···N2 2.11 Å,0.000
2,N2-C3-C4-C5 -8°; C3-C4-C5-O6 63°; C4-C5-O6-H18 -63°; N2-C3-C7-C8 89°; C3-C7-C8-C9 -175°; hydrogen bond O6-H···N2 2.08 Å,0.006
3,N2-C3-C4-C5 -1°; C3-C4-C5-O6 -61°; C4-C5-O6-H18 67°; N2-C3-C7-C8 77°; C3-C7-C8-C9 56°; hydrogen bond O6-H···N2 2.13 Å,0.017
4,N2-C3-C4-C5 12°; C3-C4-C5-O6 -64°; C4-C5-O6-H18 61°; N2-C3-C7-C8 -106°; C3-C7-C8-C9 75°; hydrogen bond O6-H···N2 2.08 Å,0.023
5,N2-C3-C4-C5 4°; C3-C4-C5-O6 -63°; C4-C5-O6-H18 65°; N2-C3-C7-C8 110°; C3-C7-C8-C9 -63°; hydrogen bond O6-H···N2 2.11 Å,0.026

## C/N=C(\CCO)CC(C)=O

conformer,shape,ΔE (eV)
1,N2-C3-C4-C5 106°; C3-C4-C5-O6 72°; C4-C5-O6-H18 -83°; N2-C3-C7-C8 -67°; C3-C7-C8-C9 96°; hydrogen bond O6-H···O10 1.87 Å,0.000
2,N2-C3-C4-C5 112°; C3-C4-C5-O6 -58°; C4-C5-O6-H18 85°; N2-C3-C7-C8 -66°; C3-C7-C8-C9 128°; hydrogen bond O6-H···O10 1.99 Å,0.016
3,N2-C3-C4-C5 -133°; C3-C4-C5-O6 58°; C4-C5-O6-H18 -155°; N2-C3-C7-C8 92°; C3-C7-C8-C9 -62°,0.074
4,N2-C3-C4-C5 151°; C3-C4-C5-O6 67°; C4-C5-O6-H18 37°; N2-C3-C7-C8 108°; C3-C7-C8-C9 -167°; hydrogen bond O6-H···O10 2.29 Å,0.112

## C/N=C(/CCO)COc1ccccc1

conformer,shape,ΔE (eV)
1,N2-C3-C4-C5 -5°; C3-C4-C5-O6 62°; C4-C5-O6-H22 -64°; N2-C3-C7-O8 162°; C3-C7-O8-C9 -76°; hydrogen bond O6-H···N2 2.10 Å,0.000
2,N2-C3-C4-C5 6°; C3-C4-C5-O6 -63°; C4-C5-O6-H22 64°; N2-C3-C7-O8 -166°; C3-C7-O8-C9 77°; hydrogen bond O6-H···N2 2.10 Å,0.000
3,N2-C3-C4-C5 6°; C3-C4-C5-O6 -63°; C4-C5-O6-H22 64°; N2-C3-C7-O8 179°; C3-C7-O8-C9 -178°; hydrogen bond O6-H···N2 2.10 Å,0.035
4,N2-C3-C4-C5 100°; C3-C4-C5-O6 55°; C4-C5-O6-H22 40°; N2-C3-C7-O8 165°; C3-C7-O8-C9 -77°,0.094
5,N2-C3-C4-C5 108°; C3-C4-C5-O6 -49°; C4-C5-O6-H22 -40°; N2-C3-C7-O8 166°; C3-C7-O8-C9 178°,0.139